## Bond lengths and angles, calculated (gas phase, atoms numbered as in the SMILES, hydrogens last)

### CC[C@H](O)[C@@H](O)c1ccccc1

{"bond": "C1-C2", "length_angstrom": 1.522}
{"bond": "C2-C3", "length_angstrom": 1.514}
{"bond": "C3-O4", "length_angstrom": 1.416}
{"bond": "C3-C5", "length_angstrom": 1.526}
{"bond": "C5-O6", "length_angstrom": 1.429}
{"bond": "C5-C7", "length_angstrom": 1.505}
{"bond": "C7:C8", "length_angstrom": 1.395}
{"bond": "C8:C9", "length_angstrom": 1.390}
{"bond": "C9:C10", "length_angstrom": 1.392}
{"bond": "C10:C11", "length_angstrom": 1.390}
{"bond": "C11:C12", "length_angstrom": 1.391}
{"bond": "C12:C7", "length_angstrom": 1.393}

{"angle": "C1-C2-C3", "value_degrees": 112.0}
{"angle": "C2-C3-O4", "value_degrees": 107.9}
{"angle": "C2-C3-C5", "value_degrees": 112.9}
{"angle": "O4-C3-C5", "value_degrees": 109.4}
{"angle": "C3-C5-O6", "value_degrees": 104.6}
{"angle": "C3-C5-C7", "value_degrees": 112.8}
{"angle": "O6-C5-C7", "value_degrees": 111.9}
{"angle": "C5-C7-C8", "value_degrees": 120.4}
{"angle": "C5-C7-C12", "value_degrees": 120.5}
{"angle": "C8-C7-C12", "value_degrees": 119.1}
{"angle": "C7-C8-C9", "value_degrees": 120.3}
{"angle": "C8-C9-C10", "value_degrees": 120.2}
{"angle": "C9-C10-C11", "value_degrees": 119.8}
{"angle": "C10-C11-C12", "value_degrees": 120.0}

### FC(F)(F)[C@H]1C[C@H]2CC[C@H]2[C@H]1CSc1cnccn1

{"bond": "F1-C2", "length_angstrom": 1.340}
{"bond": "C2-F3", "length_angstrom": 1.342}
{"bond": "C2-F4", "length_angstrom": 1.342}
{"bond": "C2-C5", "length_angstrom": 1.504}
{"bond": "C5-C6", "length_angstrom": 1.530}
{"bond": "C6-C7", "length_angstrom": 1.527}
{"bond": "C7-C8", "length_angstrom": 1.540}
{"bond": "C8-C9", "length_angstrom": 1.547}
{"bond": "C9-C10", "length_angstrom": 1.556}
{"bond": "C10-C11", "length_angstrom": 1.546}
{"bond": "C11-C12", "length_angstrom": 1.525}
{"bond": "C12-S13", "length_angstrom": 1.808}
{"bond": "S13-C14", "length_angstrom": 1.757}
{"bond": "C14:C15", "length_angstrom": 1.407}
{"bond": "C15:N16", "length_angstrom": 1.322}
{"bond": "N16:C17", "length_angstrom": 1.342}
{"bond": "C17:C18", "length_angstrom": 1.382}
{"bond": "C18:N19", "length_angstrom": 1.340}
{"bond": "C11-C5", "length_angstrom": 1.555}
{"bond": "N19:C14", "length_angstrom": 1.326}
{"bond": "C10-C7", "length_angstrom": 1.552}

{"angle": "F1-C2-F3", "value_degrees": 106.9}
{"angle": "F1-C2-F4", "value_degrees": 107.0}
{"angle": "F1-C2-C5", "value_degrees": 112.0}
{"angle": "F3-C2-F4", "value_degrees": 106.6}
{"angle": "F3-C2-C5", "value_degrees": 110.9}
{"angle": "F4-C2-C5", "value_degrees": 113.1}
{"angle": "C2-C5-C6", "value_degrees": 113.8}
{"angle": "C2-C5-C11", "value_degrees": 117.0}
{"angle": "C6-C5-C11", "value_degrees": 105.4}
{"angle": "C5-C6-C7", "value_degrees": 102.4}
{"angle": "C6-C7-C8", "value_degrees": 115.8}
{"angle": "C6-C7-C10", "value_degrees": 102.6}
{"angle": "C8-C7-C10", "value_degrees": 89.4}
{"angle": "C7-C8-C9", "value_degrees": 88.7}

### FC(F)(F)[C@H]1C[C@H]2CC[C@H]2[C@@H]1CSc1cnccn1

{"bond": "F1-C2", "length_angstrom": 1.342}
{"bond": "C2-F3", "length_angstrom": 1.340}
{"bond": "C2-F4", "length_angstrom": 1.340}
{"bond": "C2-C5", "length_angstrom": 1.506}
{"bond": "C5-C6", "length_angstrom": 1.532}
{"bond": "C6-C7", "length_angstrom": 1.528}
{"bond": "C7-C8", "length_angstrom": 1.543}
{"bond": "C8-C9", "length_angstrom": 1.548}
{"bond": "C9-C10", "length_angstrom": 1.550}
{"bond": "C10-C11", "length_angstrom": 1.537}
{"bond": "C11-C12", "length_angstrom": 1.522}
{"bond": "C12-S13", "length_angstrom": 1.806}
{"bond": "S13-C14", "length_angstrom": 1.757}
{"bond": "C14:C15", "length_angstrom": 1.406}
{"bond": "C15:N16", "length_angstrom": 1.323}
{"bond": "N16:C17", "length_angstrom": 1.341}
{"bond": "C17:C18", "length_angstrom": 1.383}
{"bond": "C18:N19", "length_angstrom": 1.340}
{"bond": "C11-C5", "length_angstrom": 1.545}
{"bond": "N19:C14", "length_angstrom": 1.326}
{"bond": "C10-C7", "length_angstrom": 1.552}

{"angle": "F1-C2-F3", "value_degrees": 106.8}
{"angle": "F1-C2-F4", "value_degrees": 106.8}
{"angle": "F1-C2-C5", "value_degrees": 111.3}
{"angle": "F3-C2-F4", "value_degrees": 107.0}
{"angle": "F3-C2-C5", "value_degrees": 112.3}
{"angle": "F4-C2-C5", "value_degrees": 112.3}
{"angle": "C2-C5-C6", "value_degrees": 112.8}
{"angle": "C2-C5-C11", "value_degrees": 114.0}
{"angle": "C6-C5-C11", "value_degrees": 104.8}
{"angle": "C5-C6-C7", "value_degrees": 103.4}
{"angle": "C6-C7-C8", "value_degrees": 115.7}
{"angle": "C6-C7-C10", "value_degrees": 103.0}
{"angle": "C8-C7-C10", "value_degrees": 89.4}
{"angle": "C7-C8-C9", "value_degrees": 88.8}

### O=C(Nc1ccc(O)c(/C=N/O)c1)C1CCC1

{"bond": "O1=C2", "length_angstrom": 1.219}
{"bond": "C2-N3", "length_angstrom": 1.366}
{"bond": "N3-C4", "length_angstrom": 1.408}
{"bond": "C4:C5", "length_angstrom": 1.399}
{"bond": "C5:C6", "length_angstrom": 1.382}
{"bond": "C6:C7", "length_angstrom": 1.393}
{"bond": "C7-O8", "length_angstrom": 1.348}
{"bond": "C7:C9", "length_angstrom": 1.403}
{"bond": "C9-C10", "length_angstrom": 1.455}
{"bond": "C10=N11", "length_angstrom": 1.281}
{"bond": "N11-O12", "length_angstrom": 1.395}
{"bond": "C9:C13", "length_angstrom": 1.402}
{"bond": "C2-C14", "length_angstrom": 1.507}
{"bond": "C14-C15", "length_angstrom": 1.546}
{"bond": "C15-C16", "length_angstrom": 1.543}
{"bond": "C16-C17", "length_angstrom": 1.543}
{"bond": "C13:C4", "length_angstrom": 1.387}
{"bond": "C17-C14", "length_angstrom": 1.551}

{"angle": "O1-C2-N3", "value_degrees": 123.7}
{"angle": "O1-C2-C14", "value_degrees": 121.6}
{"angle": "N3-C2-C14", "value_degrees": 114.7}
{"angle": "C2-N3-C4", "value_degrees": 128.5}
{"angle": "N3-C4-C5", "value_degrees": 117.4}
{"angle": "N3-C4-C13", "value_degrees": 123.6}
{"angle": "C5-C4-C13", "value_degrees": 119.0}
{"angle": "C4-C5-C6", "value_degrees": 121.0}
{"angle": "C5-C6-C7", "value_degrees": 120.4}
{"angle": "C6-C7-O8", "value_degrees": 117.8}
{"angle": "C6-C7-C9", "value_degrees": 119.1}
{"angle": "O8-C7-C9", "value_degrees": 123.1}
{"angle": "C7-C9-C10", "value_degrees": 122.5}
{"angle": "C7-C9-C13", "value_degrees": 120.1}

### O=C1OC[C@H](CF)[C@H]1C1CC1

{"bond": "O1=C2", "length_angstrom": 1.194}
{"bond": "C2-O3", "length_angstrom": 1.359}
{"bond": "O3-C4", "length_angstrom": 1.435}
{"bond": "C4-C5", "length_angstrom": 1.525}
{"bond": "C5-C6", "length_angstrom": 1.508}
{"bond": "C6-F7", "length_angstrom": 1.390}
{"bond": "C5-C8", "length_angstrom": 1.526}
{"bond": "C8-C9", "length_angstrom": 1.497}
{"bond": "C9-C10", "length_angstrom": 1.497}
{"bond": "C10-C11", "length_angstrom": 1.503}
{"bond": "C8-C2", "length_angstrom": 1.522}
{"bond": "C11-C9", "length_angstrom": 1.507}

{"angle": "O1-C2-O3", "value_degrees": 122.3}
{"angle": "O1-C2-C8", "value_degrees": 128.2}
{"angle": "O3-C2-C8", "value_degrees": 109.5}
{"angle": "C2-O3-C4", "value_degrees": 110.3}
{"angle": "O3-C4-C5", "value_degrees": 105.4}
{"angle": "C4-C5-C6", "value_degrees": 114.1}
{"angle": "C4-C5-C8", "value_degrees": 101.7}
{"angle": "C6-C5-C8", "value_degrees": 115.0}
{"angle": "C5-C6-F7", "value_degrees": 110.0}
{"angle": "C5-C8-C9", "value_degrees": 116.3}
{"angle": "C5-C8-C2", "value_degrees": 102.2}
{"angle": "C9-C8-C2", "value_degrees": 113.5}
{"angle": "C8-C9-C10", "value_degrees": 119.3}
{"angle": "C8-C9-C11", "value_degrees": 119.0}

### NS(=O)(=O)CC(=O)Nc1nnsn1

{"bond": "N1-S2", "length_angstrom": 1.634}
{"bond": "S2=O3", "length_angstrom": 1.433}
{"bond": "S2=O4", "length_angstrom": 1.423}
{"bond": "S2-C5", "length_angstrom": 1.774}
{"bond": "C5-C6", "length_angstrom": 1.523}
{"bond": "C6=O7", "length_angstrom": 1.204}
{"bond": "C6-N8", "length_angstrom": 1.376}
{"bond": "N8-C9", "length_angstrom": 1.378}
{"bond": "C9:N10", "length_angstrom": 1.377}
{"bond": "N10:N11", "length_angstrom": 1.291}
{"bond": "N11:S12", "length_angstrom": 1.652}
{"bond": "S12:N13", "length_angstrom": 1.620}
{"bond": "N13:C9", "length_angstrom": 1.313}

{"angle": "N1-S2-O3", "value_degrees": 107.1}
{"angle": "N1-S2-O4", "value_degrees": 109.2}
{"angle": "N1-S2-C5", "value_degrees": 103.1}
{"angle": "O3-S2-O4", "value_degrees": 121.6}
{"angle": "O3-S2-C5", "value_degrees": 107.4}
{"angle": "O4-S2-C5", "value_degrees": 106.9}
{"angle": "S2-C5-C6", "value_degrees": 116.3}
{"angle": "C5-C6-O7", "value_degrees": 120.8}
{"angle": "C5-C6-N8", "value_degrees": 114.3}
{"angle": "O7-C6-N8", "value_degrees": 124.8}
{"angle": "C6-N8-C9", "value_degrees": 126.0}
{"angle": "N8-C9-N10", "value_degrees": 115.9}
{"angle": "N8-C9-N13", "value_degrees": 126.1}
{"angle": "N10-C9-N13", "value_degrees": 118.0}